Computed conformers of O=C1C[C@H](CO)CN1C1CC1 (gas phase, atoms numbered as in the SMILES, hydrogens last, ±0.1 kcal/mol)

conformer,shape,energy above the lowest (kcal/mol)
1,C3-C4-C5-O6 -177°; C4-C5-O6-H17 -179°; C7-N8-C9-C10 -67°,0.00
2,C3-C4-C5-O6 -175°; C4-C5-O6-H17 -70°; C7-N8-C9-C10 -67°,0.25
3,C3-C4-C5-O6 -178°; C4-C5-O6-H17 -179°; C7-N8-C9-C10 69°,0.34
4,C3-C4-C5-O6 64°; C4-C5-O6-H17 -175°; C7-N8-C9-C10 -68°,0.73
5,C3-C4-C5-O6 64°; C4-C5-O6-H17 -180°; C7-N8-C9-C10 137°,1.06